**Calculated reaction enthalpies from bond strengths (isolated molecules, 298.15 K, bond dissociation enthalpies in kJ/mol, machine-learned potential, ±3 kJ/mol)**

Cc1c[nH]c2cc(C(N)=O)ccc12 + chloromethane, CCl -> methane, C + Cc1c[nH]c2c(Cl)c(C(N)=O)ccc12
Broken: H-C in Cc1c[nH]c2cc(C(N)=O)ccc12 471, C-Cl in chloromethane, CCl 350
Formed: H-C in methane, C 438, C-Cl in Cc1c[nH]c2c(Cl)c(C(N)=O)ccc12 395
ΔH = 821 - 833 = -12 kJ/mol